# Computed deprotonation enthalpies of COC(=O)CC(=O)Br (isolated molecules, 298.15 K, machine-learned potential, ±1.9 kJ/mol)

ion formed: atom; deprotonation enthalpy (kJ/mol)
COC(=O)[CH-]C(=O)Br: C; 1364.0